## Calculated geometry (gas phase, Å, at the energy minimum)

### COc1ccc(CC(=O)C(=O)CSC)cc1, C12H14O3S

30
C12H14O3S
C 0.3816 2.7203 3.4016
O 0.2448 1.3213 3.2448
C -0.3568 0.8863 2.1060
C -0.8385 1.7222 1.1020
C -1.4267 1.1621 -0.0292
C -1.5509 -0.2141 -0.1755
C -2.1195 -0.7912 -1.4503
C -1.0592 -0.7029 -2.5186
O -1.1025 0.0472 -3.4665
C 0.1417 -1.6505 -2.3621
O 0.0043 -2.7080 -1.7856
C 1.4450 -1.1565 -2.9074
S 2.0490 0.0301 -1.6764
C 2.4787 -1.1157 -0.3555
C -1.0675 -1.0374 0.8434
C -0.4796 -0.4975 1.9746
H 0.9855 3.1503 2.6008
H 0.8833 2.8665 4.3519
H -0.5924 3.2116 3.4246
H -0.7586 2.7950 1.1805
H -1.7834 1.8159 -0.8149
H -2.3898 -1.8353 -1.3014
H -2.9854 -0.2294 -1.7932
H 2.1501 -1.9723 -3.0447
H 1.2971 -0.5958 -3.8265
H 2.7589 -0.5068 0.5008
H 1.6252 -1.7327 -0.0838
H 3.3176 -1.7423 -0.6497
H -1.1455 -2.1118 0.7418
H -0.1065 -1.1285 2.7686

Rotational constants (GHz): 0.751, 0.330, 0.288

### NC[C@@H](COC(F)(F)F)C(N)=O, C5H9F3N2O2

21
C5H9F3N2O2
N -1.8382 1.7594 -0.3160
C -0.4529 1.2757 -0.2797
C -0.3883 -0.1280 0.3294
C 0.9214 -0.8166 0.0122
O 0.9492 -0.9937 -1.4202
C 2.0359 -1.6111 -1.8916
F 3.1671 -0.9579 -1.5979
F 2.1756 -2.8507 -1.4106
F 1.9333 -1.6870 -3.2078
C -0.5766 -0.1227 1.8446
N -1.6627 0.5547 2.2782
O 0.1952 -0.7051 2.5874
H -1.8588 2.7351 -0.5808
H -2.3536 1.2587 -1.0294
H 0.0097 1.2449 -1.2676
H 0.1284 1.9621 0.3380
H -1.1956 -0.7249 -0.1063
H 1.7732 -0.2104 0.3183
H 0.9794 -1.7822 0.5044
H -1.7792 0.6572 3.2699
H -2.1624 1.1427 1.6255

Rotational constants (GHz): 1.656, 0.458, 0.391